## Conformers of NC/C=C\C(=O)Cc1ccccc1, calculated (isolated molecules, atoms numbered as in the SMILES, hydrogens last, machine-learned potential, ±0.1 kcal/mol)

{"conformer": "1", "shape": "H14-N1-C2-C3 53°; N1-C2-C3-C4 79°; C3-C4-C5-O6 -19°; C4-C5-C7-C8 68°; C5-C7-C8-C9 -114°", "relative_energy_kcal_per_mol": 0.00}
{"conformer": "2", "shape": "H14-N1-C2-C3 53°; N1-C2-C3-C4 79°; C3-C4-C5-O6 -16°; C4-C5-C7-C8 -62°; C5-C7-C8-C9 118°", "relative_energy_kcal_per_mol": 0.16}
{"conformer": "3", "shape": "H14-N1-C2-C3 -171°; N1-C2-C3-C4 -168°; C3-C4-C5-O6 -11°; C4-C5-C7-C8 68°; C5-C7-C8-C9 -114°", "relative_energy_kcal_per_mol": 0.21}
{"conformer": "4", "shape": "H14-N1-C2-C3 71°; N1-C2-C3-C4 -161°; C3-C4-C5-O6 -14°; C4-C5-C7-C8 69°; C5-C7-C8-C9 68°", "relative_energy_kcal_per_mol": 0.23}
{"conformer": "5", "shape": "H14-N1-C2-C3 74°; N1-C2-C3-C4 -87°; C3-C4-C5-O6 21°; C4-C5-C7-C8 60°; C5-C7-C8-C9 66°", "relative_energy_kcal_per_mol": 0.40}